# Computed vibrations of CSCOC(=O)OCC(F)(F)F, C5H7F3O3S (gas phase, harmonic)

Frequencies (harmonic, cm-1): 14, 37, 48, 55, 80, 104, 174, 213, 243, 270, 317, 343, 384, 438, 533, 536, 606, 676, 696, 713, 778, 799, 857, 878, 944, 980, 994, 1016, 1050, 1168, 1211, 1229, 1277, 1308, 1330, 1349, 1366, 1384, 1445, 1459, 1475, 1484, 1488, 1809, 3059, 3097, 3108, 3152, 3161, 3173, 3176
Zero-point energy: 82.2 kcal/mol
Entropy at 298.15 K (vibrations below 60 cm^-1 counted as 60): 480.5 J/(mol K)
Rotational constants (GHz): 2.377, 0.317, 0.305